Calculated tautomers (isolated molecules, 298.15 K, machine-learned potential, ±0.6 kcal/mol):

tautomer A: tautomer B, ΔH (A to B) (kcal/mol), ΔG (A to B) (kcal/mol), B at equilibrium (%)
Nc1ccc(CN=C(O)CC2CC2)cc1: Nc1ccc(CNC(=O)CC2CC2)cc1, -14.1, -14.5, >99
Nc1ccc(CNC(O)=CC2CC2)cc1: Nc1ccc(CNC(=O)CC2CC2)cc1, -23.2, -23.2, >99
OB(O)C=C(O)NCS: O=C(CB(O)O)NCS, -17.8, -17.9, >99
OB(O)CC(O)=NCS: O=C(CB(O)O)NCS, -13.9, -14.1, >99
O=[N+]([O-])c1ccc(CNC(O)=CB(O)O)cc1: O=C(CB(O)O)NCc1ccc([N+](=O)[O-])cc1, -18.3, -18.6, >99
O=[N+]([O-])c1ccc(CN=C(O)CB(O)O)cc1: O=C(CB(O)O)NCc1ccc([N+](=O)[O-])cc1, -17.1, -17.0, >99
OB(O)C=C(O)NCc1ccccc1: O=C(CB(O)O)NCc1ccccc1, -17.1, -17.3, >99
OB(O)CC(O)=NCc1ccccc1: O=C(CB(O)O)NCc1ccccc1, -14.3, -14.3, >99
OB(O)CC(O)=NCc1cccs1: O=C(CB(O)O)NCc1cccs1, -14.5, -14.1, >99
OB(O)C=C(O)NCc1cccs1: O=C(CB(O)O)NCc1cccs1, -17.4, -17.2, >99
OCCNC(O)=CBr: O=C(CBr)NCCO, -23.7, -23.5, >99
OCCN=C(O)CBr: O=C(CBr)NCCO, -13.7, -13.9, >99